Bond dissociation enthalpies (calculated, isolated molecules, 298.15 K, ±0.5 kcal/mol):

**CCCC=CCS**

bond,radicals formed,bond dissociation enthalpy (kcal/mol)
C-S,[CH2]C=CCCC + [SH] (sulfanyl radical),60.6
C-C,[CH2]C (ethyl radical) + [CH2]C=CCS,74.0
C-H,CCCC=C[CH]S + [H] (hydrogen atom),82.6
C-H,CC[CH]C=CCS + [H] (hydrogen atom),85.2
S-H,CCCC=CC[S] + [H] (hydrogen atom),87.6
C-C,[CH3] (methyl radical) + [CH2]CC=CCS,90.1
C-C,[CH]=CCCC + [CH2]S,95.3
C-H,C[CH]CC=CCS + [H] (hydrogen atom),98.9
C-H,[CH2]CCC=CCS + [H] (hydrogen atom),101.2
C-C,[CH2]CC + [CH]=CCS,101.3
C-H,CCC[C]=CCS + [H] (hydrogen atom),108.3
C-H,CCCC=[C]CS + [H] (hydrogen atom),110.3

**CN(C)CC=CCBr**

bond,radicals formed,bond dissociation enthalpy (kcal/mol)
C-Br,[CH2]C=CCN(C)C + [Br] (bromine atom),56.7
C-N,C[N]C + [CH2]C=CCBr,64.5
C-H,CN(C)[CH]C=CCBr + [H] (hydrogen atom),77.0
C-N,[CH3] (methyl radical) + C[N]CC=CCBr,79.4
C-H,CN(C)CC=C[CH]Br + [H] (hydrogen atom),86.1
C-H,[CH2]N(C)CC=CCBr + [H] (hydrogen atom),92.7
C-C,[CH2]N(C)C + [CH]=CCBr,94.2
C-C,[CH]=CCN(C)C + [CH2]Br,101.7
C-H,CN(C)CC=[C]CBr + [H] (hydrogen atom),107.8
C-H,CN(C)C[C]=CCBr + [H] (hydrogen atom),109.8

**CN(C)CC=CCC#N**

bond,radicals formed,bond dissociation enthalpy (kcal/mol)
C-N,C[N]C + [CH2]C=CCC#N,65.4
C-N,[CH3] (methyl radical) + C[N]CC=CCC#N,78.4
C-H,CN(C)CC=C[CH]C#N + [H] (hydrogen atom),81.1
C-H,CN(C)[CH]C=CCC#N + [H] (hydrogen atom),81.7
C-H,[CH2]N(C)CC=CCC#N + [H] (hydrogen atom),94.0
C-C,[CH2]N(C)C + [CH]=CCC#N,94.1
C-C,[CH]=CCN(C)C + [CH2]C#N,94.3
C-C,[CH2]C=CCN(C)C + [C]#N,105.8
C-H,CN(C)C[C]=CCC#N + [H] (hydrogen atom),109.8
C-H,CN(C)CC=[C]CC#N + [H] (hydrogen atom),110.6

**CN(C)CC=CCCN**

bond,radicals formed,bond dissociation enthalpy (kcal/mol)
C-N,C[N]C + [CH2]C=CCCN,65.3
C-C,[CH2]C=CCN(C)C + [CH2]N,68.3
C-N,[CH3] (methyl radical) + C[N]CC=CCCN,79.3
C-H,CN(C)[CH]C=CCCN + [H] (hydrogen atom),83.0
C-N,[CH2]CC=CCN(C)C + [NH2] (amino radical),86.5
C-H,CN(C)CC=C[CH]CN + [H] (hydrogen atom),86.6
C-H,CN(C)CC=CC[CH]N + [H] (hydrogen atom),92.5
C-H,[CH2]N(C)CC=CCCN + [H] (hydrogen atom),92.6
C-C,[CH2]N(C)C + [CH]=CCCN,93.1
N-H,CN(C)CC=CCC[NH] + [H] (hydrogen atom),100.3
C-C,[CH]=CCN(C)C + [CH2]CN,102.0
C-H,CN(C)CC=[C]CCN + [H] (hydrogen atom),108.3
C-H,CN(C)C[C]=CCCN + [H] (hydrogen atom),109.4